## Bond lengths and angles, calculated (gas phase, atoms numbered as in the SMILES, hydrogens last)

### Nc1conn1

| bond | length (Å) |
| --- | --- |
| N1-C2 | 1.387 |
| C2:C3 | 1.355 |
| C3:O4 | 1.345 |
| O4:N5 | 1.398 |
| N5:N6 | 1.263 |
| N6:C2 | 1.374 |

| angle | value (degrees) |
| --- | --- |
| N1-C2-C3 | 132.6 |
| N1-C2-N6 | 120.7 |
| C3-C2-N6 | 106.6 |
| C2-C3-O4 | 108.0 |
| C3-O4-N5 | 106.7 |
| O4-N5-N6 | 108.5 |
| N5-N6-C2 | 110.3 |

### Nc1csc(CO)c1/N=C/[C@@H]1CS[C@@H]2CNCC[C@@H]2[C@H]1F

| bond | length (Å) |
| --- | --- |
| N1-C2 | 1.392 |
| C2:C3 | 1.367 |
| C3:S4 | 1.715 |
| S4:C5 | 1.716 |
| C5-C6 | 1.493 |
| C6-O7 | 1.429 |
| C5:C8 | 1.377 |
| C8-N9 | 1.402 |
| N9=C10 | 1.274 |
| C10-C11 | 1.504 |
| C11-C12 | 1.524 |
| C12-S13 | 1.809 |
| S13-C14 | 1.825 |
| C14-C15 | 1.525 |
| C15-N16 | 1.459 |
| N16-C17 | 1.459 |
| C17-C18 | 1.522 |
| C18-C19 | 1.535 |
| C19-C20 | 1.525 |
| C20-F21 | 1.404 |
| C8:C2 | 1.432 |
| C20-C11 | 1.528 |
| C19-C14 | 1.530 |

| angle | value (degrees) |
| --- | --- |
| N1-C2-C3 | 127.1 |
| N1-C2-C8 | 120.8 |
| C3-C2-C8 | 112.1 |
| C2-C3-S4 | 111.6 |
| C3-S4-C5 | 92.7 |
| S4-C5-C6 | 120.4 |
| S4-C5-C8 | 110.6 |
| C6-C5-C8 | 129.0 |
| C5-C6-O7 | 113.1 |
| C5-C8-N9 | 127.7 |
| C5-C8-C2 | 113.0 |
| N9-C8-C2 | 119.0 |
| C8-N9-C10 | 119.4 |
| N9-C10-C11 | 122.8 |

### Nc1csc(CO)c1/N=C/[C@@H]1CS[C@H]2CNCC[C@@H]2[C@H]1F

| bond | length (Å) |
| --- | --- |
| N1-C2 | 1.393 |
| C2:C3 | 1.367 |
| C3:S4 | 1.716 |
| S4:C5 | 1.717 |
| C5-C6 | 1.492 |
| C6-O7 | 1.429 |
| C5:C8 | 1.376 |
| C8-N9 | 1.402 |
| N9=C10 | 1.275 |
| C10-C11 | 1.497 |
| C11-C12 | 1.531 |
| C12-S13 | 1.803 |
| S13-C14 | 1.809 |
| C14-C15 | 1.531 |
| C15-N16 | 1.454 |
| N16-C17 | 1.459 |
| C17-C18 | 1.525 |
| C18-C19 | 1.529 |
| C19-C20 | 1.515 |
| C20-F21 | 1.397 |
| C8:C2 | 1.432 |
| C20-C11 | 1.520 |
| C19-C14 | 1.529 |

| angle | value (degrees) |
| --- | --- |
| N1-C2-C3 | 127.3 |
| N1-C2-C8 | 120.6 |
| C3-C2-C8 | 112.0 |
| C2-C3-S4 | 111.6 |
| C3-S4-C5 | 92.6 |
| S4-C5-C6 | 120.7 |
| S4-C5-C8 | 110.6 |
| C6-C5-C8 | 128.7 |
| C5-C6-O7 | 113.3 |
| C5-C8-N9 | 127.3 |
| C5-C8-C2 | 113.1 |
| N9-C8-C2 | 119.4 |
| C8-N9-C10 | 118.6 |
| N9-C10-C11 | 121.2 |